Vibrations, computed (gas phase, harmonic):

**O=C(O)c1cc(C/C=N/O)cc(C(F)F)c1, C10H9F2NO3**

Frequencies (harmonic, cm-1): 16, 19, 43, 52, 101, 129, 148, 165, 182, 235, 282, 306, 328, 335, 395, 403, 450, 462, 496, 552, 562, 586, 596, 632, 662, 710, 767, 791, 878, 916, 927, 946, 956, 962, 995, 1007, 1016, 1103, 1116, 1124, 1144, 1187, 1201, 1222, 1277, 1291, 1299, 1335, 1349, 1386, 1392, 1423, 1441, 1478, 1486, 1496, 1655, 1658, 1703, 1800, 3055, 3087, 3106, 3124, 3187, 3197, 3231, 3778, 3843
Zero-point energy: 479.6 kJ/mol
Entropy at 298.15 K (vibrations below 60 cm^-1 counted as 60): 518.0 J/(mol K)
Rotational constants (GHz): 0.570, 0.326, 0.216

**O=C(O)c1cc(CCO)c(S)c(/N=C/c2cccc3n[nH]nc23)c1, C16H14N4O3S**

Frequencies (harmonic, cm-1): 15, 31, 34, 50, 52, 70, 86, 105, 123, 137, 162, 200, 205, 224, 250, 264, 273, 285, 311, 314, 330, 335, 360, 366, 443, 478, 512, 530, 531, 536, 576, 590, 594, 619, 629, 642, 656, 674, 694, 720, 756, 770, 782, 795, 816, 826, 878, 905, 918, 933, 937, 957, 993, 996, 1008, 1012, 1035, 1051, 1070, 1085, 1086, 1091, 1140, 1156, 1168, 1191, 1194, 1235, 1256, 1281, 1295, 1311, 1313, 1321, 1332, 1342, 1383, 1397, 1408, 1420, 1424, 1447, 1454, 1480, 1500, 1500, 1520, 1546, 1608, 1618, 1639, 1649, 1678, 1796, 2678, 3031, 3037, 3071, 3093, 3113, 3192, 3195, 3205, 3212, 3219, 3653, 3781, 3845
Zero-point energy: 747.9 kJ/mol
Entropy at 298.15 K (vibrations below 60 cm^-1 counted as 60): 638.9 J/(mol K)
Rotational constants (GHz): 0.340, 0.105, 0.084